# Electron affinities of radicals, calculated (isolated molecules, 298.15 K, ±0.5 kcal/mol)

radical: anion, electron affinity (kcal/mol)
- O=CC1=NC=C(F)[N]1: O=Cc1ncc(F)[n-]1, 79.5